Computed conformers (gas phase, atoms numbered as in the SMILES, hydrogens last, ±0.1 kcal/mol)

CC1([C@H](O)c2cnc(CCO)o2)CCCCC1

conformer	shape	ΔE (kcal/mol)
1	C1-C2-C3-O4 -179°; C2-C3-O4-H22 -79°; C2-C3-C5-C6 -108°; N7-C8-C9-C10 -12°; C8-C9-C10-O11 62°; C1 on C2 axial; C3 on C2 equatorial; hydrogen bond O11-H···N7 2.13 Å	0.00
2	C1-C2-C3-O4 -65°; C2-C3-O4-H22 180°; C2-C3-C5-C6 -117°; N7-C8-C9-C10 14°; C8-C9-C10-O11 -63°; C1 on C2 axial; C3 on C2 equatorial; hydrogen bond O11-H···N7 2.13 Å	0.30
3	C1-C2-C3-O4 -178°; C2-C3-O4-H22 -81°; C2-C3-C5-C6 25°; N7-C8-C9-C10 -13°; C8-C9-C10-O11 62°; C1 on C2 axial; C3 on C2 equatorial; hydrogen bond O11-H···N7 2.12 Å	1.83
4	C1-C2-C3-O4 178°; C2-C3-O4-H22 59°; C2-C3-C5-C6 -108°; N7-C8-C9-C10 -116°; C8-C9-C10-O11 -71°; C1 on C2 axial; C3 on C2 equatorial	3.24

CP(C)[C@]1(F)CS[C@](N)(Cl)C1

conformer	shape	ΔE (kcal/mol)
1	C1-P2-C4-F5 -56°; S7-C8-N9-H20 -60°	0.00
2	C1-P2-C4-F5 51°; S7-C8-N9-H20 -60°	0.03
3	C1-P2-C4-F5 71°; S7-C8-N9-H20 -62°	1.33
4	C1-P2-C4-F5 51°; S7-C8-N9-H20 59°	1.63
5	C1-P2-C4-F5 75°; S7-C8-N9-H20 61°	2.04

CP(C)[C@]1(F)CS[C@@](N)(Cl)C1

conformer	shape	ΔE (kcal/mol)
1	C1-P2-C4-F5 -50°; S7-C8-N9-H20 172°	0.00
2	C1-P2-C4-F5 -165°; S7-C8-N9-H20 58°	0.10
3	C1-P2-C4-F5 -51°; S7-C8-N9-H20 68°	0.91
4	C1-P2-C4-F5 37°; S7-C8-N9-H20 43°	1.07
5	C1-P2-C4-F5 -49°; S7-C8-N9-H20 -63°	1.94

O[C@H](C[C@H]1CC[C@@H](C(F)F)CS1)c1ccccc1

conformer	shape	ΔE (kcal/mol)
1	H19-O1-C2-C3 171°; O1-C2-C3-C4 53°; C2-C3-C4-C5 56°; C6-C7-C8-F9 64°; O1-C2-C13-C14 -135°; C3 on C4 axial; C8 on C7 equatorial	0.00
2	H19-O1-C2-C3 -57°; O1-C2-C3-C4 180°; C2-C3-C4-C5 170°; C6-C7-C8-F9 64°; O1-C2-C13-C14 45°; C3 on C4 axial; C8 on C7 equatorial	0.81
3	H19-O1-C2-C3 -64°; O1-C2-C3-C4 59°; C2-C3-C4-C5 54°; C6-C7-C8-F9 64°; O1-C2-C13-C14 22°; C3 on C4 axial; C8 on C7 equatorial	2.23
4	H19-O1-C2-C3 -59°; O1-C2-C3-C4 -73°; C2-C3-C4-C5 62°; C6-C7-C8-F9 -59°; O1-C2-C13-C14 13°; C3 on C4 axial; C8 on C7 equatorial	2.24
5	H19-O1-C2-C3 177°; O1-C2-C3-C4 179°; C2-C3-C4-C5 178°; C6-C7-C8-F9 -174°; O1-C2-C13-C14 -139°	2.78

O[C@H](C[C@@H]1CC[C@@H](C(F)F)CS1)c1ccccc1

conformer	shape	ΔE (kcal/mol)
1	H19-O1-C2-C3 -179°; O1-C2-C3-C4 59°; C2-C3-C4-C5 -173°; C6-C7-C8-F9 -61°; O1-C2-C13-C14 -146°; C3 on C4 equatorial; C8 on C7 equatorial	0.00
2	H19-O1-C2-C3 -179°; O1-C2-C3-C4 62°; C2-C3-C4-C5 -170°; C6-C7-C8-F9 65°; O1-C2-C13-C14 -138°; C3 on C4 equatorial; C8 on C7 equatorial	0.07
3	H19-O1-C2-C3 52°; O1-C2-C3-C4 -73°; C2-C3-C4-C5 -164°; C6-C7-C8-F9 -176°; O1-C2-C13-C14 15°; C3 on C4 equatorial; C8 on C7 equatorial	0.90
4	H19-O1-C2-C3 176°; O1-C2-C3-C4 -178°; C2-C3-C4-C5 -65°; C6-C7-C8-F9 -60°; O1-C2-C13-C14 -129°; C3 on C4 equatorial; C8 on C7 equatorial	1.03
5	H19-O1-C2-C3 176°; O1-C2-C3-C4 59°; C2-C3-C4-C5 -89°; C6-C7-C8-F9 -59°; O1-C2-C13-C14 -144°; C3 on C4 equatorial; C8 on C7 equatorial	1.99

N[C@](O)(Cc1ccccc1)c1ccc(F)cc1

conformer	shape	ΔE (kcal/mol)
1	H18-N1-C2-O3 -55°; N1-C2-O3-H20 -68°; N1-C2-C4-C5 62°; C2-C4-C5-C6 -90°; N1-C2-C11-C12 -141°	0.00
2	H18-N1-C2-O3 -64°; N1-C2-O3-H20 -162°; N1-C2-C4-C5 175°; C2-C4-C5-C6 -93°; N1-C2-C11-C12 -131°	0.29
3	H18-N1-C2-O3 -70°; N1-C2-O3-H20 64°; N1-C2-C4-C5 -67°; C2-C4-C5-C6 -92°; N1-C2-C11-C12 29°	1.20
4	H18-N1-C2-O3 165°; N1-C2-O3-H20 -40°; N1-C2-C4-C5 -64°; C2-C4-C5-C6 -87°; N1-C2-C11-C12 32°	1.33
5	H18-N1-C2-O3 171°; N1-C2-O3-H20 56°; N1-C2-C4-C5 -60°; C2-C4-C5-C6 -84°; N1-C2-C11-C12 18°	2.00